**Tautomers, computed (isolated molecules, 298.15 K, ±1.7 to 4 kJ/mol)**

{"tautomer_a": "C=C(O)OCOC(O)=C(N)N(C)C", "tautomer_b": "CC(=O)OCOC(=O)C(N)N(C)C", "delta_h_a_to_b_kj_per_mol": -189, "delta_g_a_to_b_kj_per_mol": -191}
{"tautomer_a": "C=C(O)OCOC(O)C(=N)N(C)C", "tautomer_b": "CC(=O)OCOC(=O)C(N)N(C)C", "delta_h_a_to_b_kj_per_mol": -131, "delta_g_a_to_b_kj_per_mol": -135}
{"tautomer_a": "C=C(O)OCOC(=O)C(N)N(C)C", "tautomer_b": "CC(=O)OCOC(=O)C(N)N(C)C", "delta_h_a_to_b_kj_per_mol": -103, "delta_g_a_to_b_kj_per_mol": -110}
{"tautomer_a": "CC(=O)OCOC(O)C(=N)N(C)C", "tautomer_b": "CC(=O)OCOC(=O)C(N)N(C)C", "delta_h_a_to_b_kj_per_mol": -48, "delta_g_a_to_b_kj_per_mol": -49}
{"tautomer_a": "C=CCC=C1C=CCC(=O)C1", "tautomer_b": "C=CCCc1cccc(O)c1", "delta_h_a_to_b_kj_per_mol": -87, "delta_g_a_to_b_kj_per_mol": -86}
{"tautomer_a": "C=CCC=C1CC=CC(=O)C1", "tautomer_b": "C=CCCc1cccc(O)c1", "delta_h_a_to_b_kj_per_mol": -90, "delta_g_a_to_b_kj_per_mol": -91}
{"tautomer_a": "C=CCCC1=CC=CC(=O)C1", "tautomer_b": "C=CCCc1cccc(O)c1", "delta_h_a_to_b_kj_per_mol": -69, "delta_g_a_to_b_kj_per_mol": -69}
{"tautomer_a": "C=CCC=C1C=CC=C(O)C1", "tautomer_b": "C=CCCc1cccc(O)c1", "delta_h_a_to_b_kj_per_mol": -112, "delta_g_a_to_b_kj_per_mol": -112}
{"tautomer_a": "CCC(O)=C(O)OCO", "tautomer_b": "CCC(O)C(=O)OCO", "delta_h_a_to_b_kj_per_mol": -112, "delta_g_a_to_b_kj_per_mol": -110}
{"tautomer_a": "CC=C(O)C(O)OCO", "tautomer_b": "CCC(O)C(=O)OCO", "delta_h_a_to_b_kj_per_mol": -103, "delta_g_a_to_b_kj_per_mol": -101}
{"tautomer_a": "CCC(=O)C(O)OCO", "tautomer_b": "CCC(O)C(=O)OCO", "delta_h_a_to_b_kj_per_mol": -58, "delta_g_a_to_b_kj_per_mol": -54}
{"tautomer_a": "CS(=O)(=O)C(c1nnns1)C(N1NC=NC1=C(F)N=O)[N+](=O)[O-]", "tautomer_b": "CS(=O)(=O)C(c1nnns1)C(n1ncnc1C(F)=NO)[N+](=O)[O-]", "delta_h_a_to_b_kj_per_mol": -175, "delta_g_a_to_b_kj_per_mol": -179}
{"tautomer_a": "CS(=O)(=O)C(c1nnns1)C(n1ncnc1C(F)N=O)[N+](=O)[O-]", "tautomer_b": "CS(=O)(=O)C(c1nnns1)C(n1ncnc1C(F)=NO)[N+](=O)[O-]", "delta_h_a_to_b_kj_per_mol": -81, "delta_g_a_to_b_kj_per_mol": -80}
{"tautomer_a": "CS(=O)(=O)C(C(N1NC=NC1=C(F)N=O)=[N+]([O-])O)c1nnns1", "tautomer_b": "CS(=O)(=O)C(c1nnns1)C(n1ncnc1C(F)=NO)[N+](=O)[O-]", "delta_h_a_to_b_kj_per_mol": -202, "delta_g_a_to_b_kj_per_mol": -202}
{"tautomer_a": "CS(=O)(=O)C(C(n1ncnc1C(F)=NO)=[N+]([O-])O)c1nnns1", "tautomer_b": "CS(=O)(=O)C(c1nnns1)C(n1ncnc1C(F)=NO)[N+](=O)[O-]", "delta_h_a_to_b_kj_per_mol": -58, "delta_g_a_to_b_kj_per_mol": -57}
{"tautomer_a": "C#CC1=CC=C(B(OCc2ccncc2)OC(=O)O)C(=C)N1", "tautomer_b": "C#Cc1ccc(B(OCc2ccncc2)OC(=O)O)c(C)n1", "delta_h_a_to_b_kj_per_mol": -89, "delta_g_a_to_b_kj_per_mol": -86}
{"tautomer_a": "C=C(O)Oc1cccc2ccc(C(N)=O)cc12", "tautomer_b": "CC(=O)Oc1cccc2ccc(C(N)=O)cc12", "delta_h_a_to_b_kj_per_mol": -102, "delta_g_a_to_b_kj_per_mol": -103}
{"tautomer_a": "C=C(O)Oc1cccc2ccc(C(=N)O)cc12", "tautomer_b": "CC(=O)Oc1cccc2ccc(C(N)=O)cc12", "delta_h_a_to_b_kj_per_mol": -154, "delta_g_a_to_b_kj_per_mol": -158}
{"tautomer_a": "CC(=O)Oc1cccc2ccc(C(=N)O)cc12", "tautomer_b": "CC(=O)Oc1cccc2ccc(C(N)=O)cc12", "delta_h_a_to_b_kj_per_mol": -48, "delta_g_a_to_b_kj_per_mol": -49}